**Computed bond strengths (gas phase, 298.15 K, ±0.5 kcal/mol)**

N#Cc1cc(C(N)=O)no1:

bond: radicals formed | bond dissociation enthalpy (kcal/mol)
C-C: [C]#N + NC(=O)c1c[c]on1 | 134.1
C-H: N#Cc1[c]c(C(N)=O)no1 + [H] | 124.4
N-H: N#Cc1cc(C([NH])=O)no1 + [H] | 116.9
C-C: N#Cc1c[c]no1 + N[C]=O | 106.6
C-N: N#Cc1cc([C]=O)no1 + [NH2] | 104.9

NCc1ccc2nc(F)[nH]c2c1:

C-F: NCc1ccc2n[c][nH]c2c1 + [F] | 129.9
C-H: NCc1c[c]c2nc(F)[nH]c2c1 + [H] | 114.7
C-H: NCc1[c]c2[nH]c(F)nc2cc1 + [H] | 114.1
C-H: NCc1[c]cc2nc(F)[nH]c2c1 + [H] | 113.0
N-H: [NH]Cc1ccc2nc(F)[nH]c2c1 + [H] | 99.8
C-C: [CH2]N + Fc1nc2cc[c]cc2[nH]1 | 96.0
N-H: NCc1ccc2c(c1)[N]C(F)=N2 + [H] | 94.8
C-H: N[CH]c1ccc2nc(F)[nH]c2c1 + [H] | 80.8
C-N: [NH2] + [CH2]c1ccc2nc(F)[nH]c2c1 | 73.3

CC(O)(O)C(F)(F)F:

C-F: CC(O)(O)[C](F)F + [F] | 127.4
O-H: CC([O])(O)C(F)(F)F + [H] | 109.3
C-H: [CH2]C(O)(O)C(F)(F)F + [H] | 104.1
C-O: C[C](O)C(F)(F)F + [OH] | 97.7
C-C: C[C](O)O + F[C](F)F | 94.7
C-C: [CH3] + O[C](O)C(F)(F)F | 90.8

O=C(NCC1CC1)OCc1ccccc1:

C-H: O=C(NCC1CC1)OCc1cc[c]cc1 + [H] | 112.7
C-H: O=C(NCC1CC1)OCc1[c]cccc1 + [H] | 112.7
C-H: O=C(NCC1CC1)OCc1c[c]ccc1 + [H] | 112.6
C-H: O=C(NCC1[CH]C1)OCc1ccccc1 + [H] | 108.8
C-H: O=C(NC[C]1CC1)OCc1ccccc1 + [H] | 106.6
N-H: O=C([N]CC1CC1)OCc1ccccc1 + [H] | 106.4
C-N: O=[C]OCc1ccccc1 + [NH]CC1CC1 | 101.8
C-C: [CH2]OC(=O)NCC1CC1 + [c]1ccccc1 | 101.8
C-O: O=[C]NCC1CC1 + [O]Cc1ccccc1 | 99.5
C-N: [NH]C(=O)OCc1ccccc1 + [CH2]C1CC1 | 94.2
C-H: O=C(N[CH]C1CC1)OCc1ccccc1 + [H] | 93.9
C-C: [CH2]NC(=O)OCc1ccccc1 + [CH]1CC1 | 93.2
C-H: O=C(NCC1CC1)O[CH]c1ccccc1 + [H] | 86.3
C-O: [O]C(=O)NCC1CC1 + [CH2]c1ccccc1 | 76.5

CCc1csc(C)n1:

C-H: CCc1[c]sc(C)n1 + [H] | 118.2
C-C: [CH2]C + Cc1n[c]cs1 | 105.8
C-C: CCc1cs[c]n1 + [CH3] | 104.0
C-H: [CH2]Cc1csc(C)n1 + [H] | 102.0
C-H: [CH2]c1nc(CC)cs1 + [H] | 88.7
C-H: C[CH]c1csc(C)n1 + [H] | 87.6
C-C: [CH3] + [CH2]c1csc(C)n1 | 78.1

CC(=O)C(C)(C)CC1CC1:

C-H: CC(=O)C(C)(C)CC1[CH]C1 + [H] | 108.7
C-H: CC(=O)C(C)(C)C[C]1CC1 + [H] | 105.6
C-H: [CH2]C(C)(CC1CC1)C(C)=O + [H] | 101.4
C-C: [CH2]C(C)(C)C(C)=O + [CH]1CC1 | 98.2
C-H: [CH2]C(=O)C(C)(C)CC1CC1 + [H] | 96.1
C-H: CC(=O)C(C)(C)[CH]C1CC1 + [H] | 96.0
C-C: [CH3] + CC(C)([C]=O)CC1CC1 | 82.6
C-C: C[C]=O + C[C](C)CC1CC1 | 79.9
C-C: C[C](CC1CC1)C(C)=O + [CH3] | 78.1
C-C: C[C](C)C(C)=O + [CH2]C1CC1 | 74.3

O=C(NC(Cl)c1ccccc1)c1ccccc1:

C-H: O=C(NC(Cl)c1cc[c]cc1)c1ccccc1 + [H] | 113.0
C-H: O=C(NC(Cl)c1ccccc1)c1cc[c]cc1 + [H] | 112.9
C-H: O=C(NC(Cl)c1ccccc1)c1c[c]ccc1 + [H] | 112.9
C-H: O=C(NC(Cl)c1c[c]ccc1)c1ccccc1 + [H] | 112.7
C-H: O=C(NC(Cl)c1[c]cccc1)c1ccccc1 + [H] | 112.5
C-H: O=C(NC(Cl)c1ccccc1)c1[c]cccc1 + [H] | 110.6
N-H: O=C([N]C(Cl)c1ccccc1)c1ccccc1 + [H] | 107.9
C-C: O=[C]NC(Cl)c1ccccc1 + [c]1ccccc1 | 102.1
C-C: O=C(N[CH]Cl)c1ccccc1 + [c]1ccccc1 | 97.1
C-N: O=[C]c1ccccc1 + [NH]C(Cl)c1ccccc1 | 96.0
C-H: O=C(N[C](Cl)c1ccccc1)c1ccccc1 + [H] | 87.0
C-N: [NH]C(=O)c1ccccc1 + Cl[CH]c1ccccc1 | 81.4
C-Cl: O=C(N[CH]c1ccccc1)c1ccccc1 + [Cl] | 66.5